Reaction energies (computed, gas phase, 298.15 K, ±1.8 to 4 kJ/mol)

reaction: reaction enthalpy (kJ/mol); Gibbs energy of reaction (kJ/mol); log10 K
CC(=O)ON1CC([N+](=O)[O-])CC1=O + 3 hydrogen, [H][H] → CC(=O)ON1CC(N)CC1=O + 2 water, O: -443.8; -430.6; 75.4
CC(=O)ON1CC([N+](=O)[O-])CC1=O + chlorine, ClCl → CC(=O)ON1CC([N+](=O)[O-])C(Cl)C1=O + hydrogen chloride, Cl: -94.0; -92.6; 16.2
CS(=O)(=O)c1cccc(C(=O)CC2OCCCS2)c1 + hydrogen peroxide, OO → CS(=O)(=O)c1cccc(C(=O)CC2OCCCS2=O)c1 + water, O: -213.7; -208.7; 36.6
CS(=O)(=O)c1cccc(C(=O)CC2OCCCS2)c1 + chlorine, ClCl → CS(=O)(=O)c1cccc(C(=O)CC2OCCC(Cl)S2)c1 + hydrogen chloride, Cl: -114.0; -111.3; 19.5
CN=CNC(C)=O + chlorine, ClCl → CC(=O)NC=NCCl + hydrogen chloride, Cl: -118.4; -116.6; 20.4
CN=CNC(C)=O + methane, C → ethane, CC + CN=CNC=O: 38.8; 38.3; -6.7
FCC#C[SiH3] + methane, C → silylacetylene, C#C[SiH3] + CCF: 7.5; 6.9; -1.2
FCC#C[SiH3] + methane, C → CC#C[SiH3] + fluoromethane, CF: -0.3; -2.6; 0.5